Conformers of NC(=O)C/C(O)=C\CO, calculated (isolated molecules, atoms numbered as in the SMILES, hydrogens last, ±0.1 kcal/mol)

| conformer | shape | ΔE (kcal/mol) |
| --- | --- | --- |
| 1 | H10-N1-C2-O3 8°; N1-C2-C4-C5 108°; C2-C4-C5-O6 64°; C4-C5-O6-H14 -22°; C5-C7-C8-O9 64°; hydrogen bond O6-H···O3 2.07 Å | 0.00 |
| 2 | H10-N1-C2-O3 -8°; N1-C2-C4-C5 -103°; C2-C4-C5-O6 86°; C4-C5-O6-H14 -174°; C5-C7-C8-O9 88°; hydrogen bond O9-H···O3 1.97 Å | 0.98 |
| 3 | H10-N1-C2-O3 7°; N1-C2-C4-C5 101°; C2-C4-C5-O6 -91°; C4-C5-O6-H14 175°; C5-C7-C8-O9 -3°; hydrogen bond O9-H···O3 1.88 Å | 2.01 |
| 4 | H10-N1-C2-O3 1°; N1-C2-C4-C5 132°; C2-C4-C5-O6 51°; C4-C5-O6-H14 -23°; C5-C7-C8-O9 109°; hydrogen bond O6-H···O3 1.83 Å | 2.11 |